Electron affinities of radicals (computed, isolated molecules, 298.15 K, from a machine-learned potential, ±2 kJ/mol)

radical	anion	electron affinity (kJ/mol)
CCC1CCCC([S])O1	CCC1CCCC([S-])O1	222.1